Electron affinities of radicals, computed (isolated molecules, 298.15 K, machine-learned potential, ±0.5 kcal/mol)

radical: anion | electron affinity (kcal/mol)
N#C[CH]C1NC(=O)C1[SiH3]: N#C[CH-]C1NC(=O)C1[SiH3] | 52.4
N#CCC1[N]C(=O)C1[SiH3]: N#CCC1[N-]C(=O)C1[SiH3] | 80.4
N#CCC1NC(=O)[C]1[SiH3]: N#CCC1NC(=O)[C-]1[SiH3] | 63.2